Bond dissociation enthalpies (calculated, gas phase, 298.15 K, from a machine-learned potential, ±2 kJ/mol)

C=CN1CCOC(CC)C1:

bond  radicals formed             bond dissociation enthalpy (kJ/mol)
C-H   [CH]=CN1CCOC(CC)C1 + [H]    470.3
C-H   C=[C]N1CCOC(CC)C1 + [H]     449.4
C-H   [CH2]CC1CN(C=C)CCO1 + [H]   425.2
C-H   C=CN1CCOC([CH]C)C1 + [H]    418.5
C-H   C=CN1C[CH]OC(CC)C1 + [H]    406.2
C-N   [CH]=C + CCC1C[N]CCO1       403.5
C-H   C=CN1CCO[C](CC)C1 + [H]     403.5
C-H   C=CN1[CH]COC(CC)C1 + [H]    387.6
C-H   C=CN1[CH]C(CC)OCC1 + [H]    385.4
C-C   [CH2]C1CN(C=C)CCO1 + [CH3]  380.1
C-C   C=CN1C[CH]OCC1 + [CH2]C     371.6

C=CN1CCOC(CN)C1:

bond  radicals formed             bond dissociation enthalpy (kJ/mol)
C-H   [CH]=CN1CCOC(CN)C1 + [H]    470.3
C-H   C=[C]N1CCOC(CN)C1 + [H]     449.5
N-H   C=CN1CCOC(C[NH])C1 + [H]    419.1
C-H   C=CN1C[CH]OC(CN)C1 + [H]    407.4
C-H   C=CN1CCO[C](CN)C1 + [H]     404.9
C-N   [CH]=C + NCC1C[N]CCO1       403.2
C-H   C=CN1[CH]COC(CN)C1 + [H]    385.1
C-H   C=CN1[CH]C(CN)OCC1 + [H]    384.6
C-H   C=CN1CCOC([CH]N)C1 + [H]    384.5
C-N   [CH2]C1CN(C=C)CCO1 + [NH2]  364.6
C-C   C=CN1C[CH]OCC1 + [CH2]N     345.2

C=CN1CCOC(CO)C1:

bond  radicals formed            bond dissociation enthalpy (kJ/mol)
C-H   [CH]=CN1CCOC(CO)C1 + [H]   470.3
C-H   C=[C]N1CCOC(CO)C1 + [H]    450.2
O-H   C=CN1CCOC(C[O])C1 + [H]    445.1
C-H   C=CN1C[CH]OC(CO)C1 + [H]   413.8
C-H   C=CN1CCO[C](CO)C1 + [H]    404.9
C-N   [CH]=C + OCC1C[N]CCO1      403.4
C-O   [CH2]C1CN(C=C)CCO1 + [OH]  401.7
C-H   C=CN1CCOC([CH]O)C1 + [H]   398.4
C-H   C=CN1[CH]COC(CO)C1 + [H]   388.5
C-H   C=CN1[CH]C(CO)OCC1 + [H]   386.9
C-C   C=CN1C[CH]OCC1 + [CH2]O    364.5